# Calculated conformers of C=C[C@@H](OC/C=C\C(F)F)c1ccc(Cl)cc1 (gas phase, atoms numbered as in the SMILES, hydrogens last, ±0.1 kcal/mol)

conformer: shape, energy above the lowest (kcal/mol)
1: C1-C2-C3-O4 5°; C2-C3-O4-C5 -168°; C3-O4-C5-C6 178°; O4-C5-C6-C7 11°; C6-C7-C8-F9 -101°, 0.00
2: C1-C2-C3-O4 -1°; C2-C3-O4-C5 -172°; C3-O4-C5-C6 178°; O4-C5-C6-C7 124°; C6-C7-C8-F9 -135°, 0.33
3: C1-C2-C3-O4 124°; C2-C3-O4-C5 -170°; C3-O4-C5-C6 -174°; O4-C5-C6-C7 116°; C6-C7-C8-F9 -128°, 0.64
4: C1-C2-C3-O4 123°; C2-C3-O4-C5 -73°; C3-O4-C5-C6 163°; O4-C5-C6-C7 -24°; C6-C7-C8-F9 -69°, 1.04
5: C1-C2-C3-O4 0°; C2-C3-O4-C5 -165°; C3-O4-C5-C6 76°; O4-C5-C6-C7 -141°; C6-C7-C8-F9 73°, 1.20